Computed conformers of C#CCCO[SiH2]C#N (gas phase, atoms numbered as in the SMILES, hydrogens last, ±0.1 kcal/mol)

conformer  shape                                                   relative energy (kcal/mol)
1          C2-C3-C4-O5 -178°; C3-C4-O5-Si6 176°; C4-O5-Si6-C7 62°  0.00
2          C2-C3-C4-O5 -64°; C3-C4-O5-Si6 119°; C4-O5-Si6-C7 75°   0.11
3          C2-C3-C4-O5 66°; C3-C4-O5-Si6 -132°; C4-O5-Si6-C7 63°   0.56
4          C2-C3-C4-O5 65°; C3-C4-O5-Si6 -166°; C4-O5-Si6-C7 54°   0.71
5          C2-C3-C4-O5 -62°; C3-C4-O5-Si6 -110°; C4-O5-Si6-C7 53°  0.96